## Enthalpies of isomers (calculated, gas phase, 298.15 K)

### C13H23NO2 (±0.3 kcal/mol)

| isomer | relative enthalpy (kcal/mol) |
| --- | --- |
| C1CC[C@H]2OC[C@H](NC[C@H]3CCOC3)[C@H]2C1 | 0.0 |
| C1CC[C@H]2OC[C@@H](NC[C@H]3CCOC3)[C@H]2C1 | 2.0 |
| C1CC[C@H]2OC[C@H](NC[C@@H]3CCOC3)[C@@H]2C1 | 2.5 |
| C1CC[C@H]2OC[C@H](NC[C@@H]3CCOC3)[C@H]2C1 | 4.2 |

### C13H22BF2NO3Si (±0.3 kcal/mol)

| isomer | relative enthalpy (kcal/mol) |
| --- | --- |
| C[Si](C)(C)n1cc(C[C@@H]2C[C@H](O)C2)cc1C(F)(F)B(O)O | 0.0 |
| C[Si](C)(C)n1cc(C[C@@H]2C[C@@H](O)C2)cc1C(F)(F)B(O)O | 1.3 |

### C17H23NO (±0.8 kcal/mol)

| isomer | relative enthalpy (kcal/mol) |
| --- | --- |
| O=C(N[C@H]1CCc2ccccc2C1)C1CCCCC1 | 0.0 |
| O=C(N[C@H]1CCCc2ccccc2C1)C1CCCC1 | 6.8 |
| O=C(Cc1ccccc1)[C@]12CCCC[C@H]1NCCC2 | 22.2 |
| CC(=O)c1cccc([C@H](C)[C@H]2CC[C@@H]3NCC[C@H]23)c1 | 22.8 |
| O=C(c1ccccc1)[C@H]1CCCC[C@@H]2NCCC[C@H]21 | 27.1 |
| COc1c(C#N)cccc1CCCC1CCCCC1 | 34.2 |
| c1cncc(CCC[C@H]2C[C@H]3[C@H]4CCCC[C@]34O2)c1 | 77.3 |

### C7H18N2OSi (±0.5 kcal/mol)

| isomer | relative enthalpy (kcal/mol) |
| --- | --- |
| CC(C)NC(=O)N[Si](C)(C)C | 0.0 |
| CC(=O)N[C@H](N)C[Si](C)(C)C | 25.3 |
| C[Si](C)(C)CNC(=O)CCN | 33.2 |
| CN(C[Si](C)(C)C)C(=O)CN | 42.1 |
| CC(C)(C)CNC(=O)[C@H](N)[SiH3] | 57.3 |
| CO/C(CN)=N/C[Si](C)(C)C | 59.7 |
| CC(C)(C)[C@H](N)C(=O)NC[SiH3] | 60.2 |